Electron affinities of radicals, calculated (gas phase, 298.15 K, from a machine-learned potential, ±0.6 kcal/mol):

radical: anion; electron affinity (kcal/mol)
- [CH2]C(=O)c1cnno1: [CH2-]C(=O)c1cnno1; 61.9
- [CH2]C(=O)Oc1cc(C)cc(CO)c1: [CH2-]C(=O)Oc1cc(C)cc(CO)c1; 52.7
- CC(=O)Oc1cc(C)cc(C[O])c1: CC(=O)Oc1cc(C)cc(C[O-])c1; 53.6